**Bonds broken and formed, computed (isolated molecules, 298.15 K, bond dissociation enthalpies in kcal/mol, ±0.5 kcal/mol)**

C=C(C)COC(=O)O + ClCl → Cl + C=C(CCl)COC(=O)O: ΔH -27.3 kcal/mol
  broken: H-C in C=C(C)COC(=O)O 89.3, Cl-Cl in ClCl 57.8
  formed: H-Cl in Cl 103.0, C-Cl in C=C(CCl)COC(=O)O 71.4

NC1CCCC(F)O1 + CCl → CC1CCCC(F)O1 + NCl: ΔH 23.6 kcal/mol
  broken: C-N in NC1CCCC(F)O1 91.6, C-Cl in CCl 83.6
  formed: C-C in CC1CCCC(F)O1 90.3, N-Cl in NCl 61.3

N#CC(CO)c1ccc(N)cc1 + OO → Nc1ccc(C(O)CO)cc1 + N#CO: ΔH -44.8 kcal/mol
  broken: C-C in N#CC(CO)c1ccc(N)cc1 108.8, O-O in OO 50.1
  formed: C-O in Nc1ccc(C(O)CO)cc1 86.1, C-O in N#CO 117.6